Calculated positions (Å), relaxed molecules. Atoms in the order of the SMILES, hydrogens last

# NC[C@@H]1C=C[C@@H]([N+](=O)[O-])C=C1

21
NC[C@@H]1C=C[C@@H]([N+](=O)[O-])C=C1
N 2.172 -1.255 0.976
C 0.867 -1.807 1.290
C -0.349 -1.048 0.707
C -0.315 -1.070 -0.786
C -0.259 0.019 -1.550
C -0.255 1.400 -0.982
N -1.445 2.161 -1.563
O -1.199 3.151 -2.234
O -2.556 1.729 -1.319
C -0.357 1.442 0.508
C -0.412 0.340 1.253
H 2.309 -1.216 -0.026
H 2.245 -0.305 1.314
H 0.835 -2.838 0.932
H 0.763 -1.845 2.375
H -1.240 -1.593 1.041
H -0.307 -2.045 -1.259
H -0.222 -0.063 -2.629
H 0.594 1.980 -1.342
H -0.391 2.423 0.966
H -0.478 0.438 2.331

# CP(C)/C=C/C=C/C=C/CO

26
CP(C)/C=C/C=C/C=C/CO
C 0.718 -3.749 -2.691
P -0.590 -2.454 -2.723
C -2.033 -3.521 -2.317
C -0.302 -1.725 -1.090
C -0.128 -0.402 -0.920
C 0.123 0.229 0.358
C 0.301 1.556 0.503
C 0.560 2.200 1.772
C 0.759 3.520 1.915
C 1.024 4.175 3.229
O 0.045 5.159 3.541
H 0.607 -4.394 -3.563
H 1.697 -3.276 -2.742
H 0.664 -4.360 -1.789
H -1.852 -4.128 -1.429
H -2.912 -2.900 -2.153
H -2.236 -4.182 -3.160
H -0.258 -2.378 -0.219
H -0.172 0.249 -1.788
H 0.173 -0.414 1.231
H 0.254 2.192 -0.376
H 0.603 1.561 2.649
H 0.711 4.170 1.048
H 1.086 3.419 4.017
H 1.970 4.714 3.207
H -0.815 4.738 3.486

# CC(=O)N[C@H]1N[C@@H]1CC(=O)O

21
CC(=O)N[C@H]1N[C@@H]1CC(=O)O
C 3.313 -0.904 -1.441
C 2.166 -0.402 -0.601
O 2.248 -0.280 0.610
N 1.032 -0.080 -1.275
C -0.131 0.366 -0.583
N -1.380 0.010 -1.240
C -1.031 -0.613 0.049
C -1.772 -0.331 1.332
C -2.197 1.094 1.550
O -2.488 1.891 0.693
O -2.267 1.393 2.858
H 3.629 -1.869 -1.053
H 3.058 -1.002 -2.494
H 4.146 -0.214 -1.337
H 0.946 -0.253 -2.261
H -0.051 1.349 -0.140
H -2.042 0.762 -1.075
H -0.746 -1.651 -0.054
H -2.688 -0.927 1.368
H -1.160 -0.644 2.177
H -2.587 2.302 2.915